Distorted molecules: calculated positions (nm) and forces (kJ/mol/nm, ±9); atoms in the order of the SMILES, hydrogens last

# COc1ccc(C(=O)C(=O)F)cc1

Energy above the relaxed shape: 134.1 kJ/mol

atom  x (nm)   y (nm)   z (nm)   Fx (kJ/mol/nm)  Fy (kJ/mol/nm)  Fz (kJ/mol/nm)
C1    -0.1091  0.3133   -0.1404  -1911           651             2184
O2    -0.0954  0.2625   0.0013   -4              1151            -2205
C3    -0.0468  0.1385   0.0158   -822            214             -1668
C4    -0.0211  0.0543   -0.0969  532             -1184           6147
C5    0.0224   -0.0727  -0.0669  943             -948            2564
C6    0.0441   -0.1239  0.0685   -2701           5401            -884
C7    0.0827   -0.2531  0.1021   1996            -3229           3201
O8    0.0925   -0.3023  0.2195   -617            1578            -2630
C9    0.1410   -0.3469  -0.0046  -2867           89              1777
O10   0.2048   -0.3203  -0.0968  1985            584             -2114
F11   0.0927   -0.4690  0.0163   240             -554            44
C12   0.0019   -0.0275  0.1719   1471            -2823           1039
C13   -0.0397  0.1004   0.1491   854             -2281           -2379
H14   -0.0149  0.3131   -0.1909  412             -104            -260
H15   -0.1912  0.2591   -0.1904  732             -191            79
H16   -0.1510  0.4169   -0.1274  832             -937            -24
H17   -0.0266  0.0891   -0.1880  -349            1455            -4367
H18   0.0569   -0.1398  -0.1378  203             -848            -1790
H19   0.0152   -0.0688  0.2746   -366            578             -728
H20   -0.0759  0.1680   0.2161   -561            1399            2015

Bond to hydrogen, length, relaxed length, force on H away from its neighbour:
C1–H14 0.1069 0.1090 486
C1–H15 0.1104 0.1091 -487
C1–H16 0.1125 0.1084 -1175
C4–H17 0.0977 0.1078 4611
C5–H18 0.1035 0.1080 1843
C12–H19 0.1115 0.1080 -928
C13–H20 0.1018 0.1079 2454

# FC(F)(F)Oc1cccc(-c2ccco2)c1

Energy above the relaxed shape: 40.9 kJ/mol

atom  x (nm)   y (nm)   z (nm)   Fx (kJ/mol/nm)  Fy (kJ/mol/nm)  Fz (kJ/mol/nm)
F1    0.0061   0.4036   0.2035   521             72              -176
C2    -0.0984  0.3267   0.2247   -956            198             1290
F3    -0.2059  0.4027   0.2278   -235            336             74
F4    -0.0846  0.2743   0.3505   60              65              -1167
O5    -0.1212  0.2365   0.1285   424             130             558
C6    -0.0247  0.1424   0.1057   196             -2358           -1755
C7    0.0977   0.1255   0.1701   -1038           2282            1336
C8    0.1823   0.0261   0.1367   850             -1800           -1262
C9    0.1495   -0.0641  0.0340   1620            -278            1003
C10   0.0294   -0.0530  -0.0308  -1272           -26             -694
C11   -0.0081  -0.1490  -0.1353  1041            -439            -77
C12   0.0596   -0.2588  -0.1892  -2550           1789            38
C13   -0.0284  -0.3089  -0.2900  401             475             618
C14   -0.1353  -0.2268  -0.2885  -2262           -1256           -2583
O15   -0.1279  -0.1311  -0.2006  1064            1094            1851
C16   -0.0597  0.0499   0.0046   455             483             649
H17   0.1246   0.1938   0.2498   48              -92             -89
H18   0.2784   0.0134   0.1853   -214            185             100
H19   0.2226   -0.1442  0.0132   -652            482             -103
H20   0.1530   -0.2934  -0.1610  1365            -550            434
H21   -0.0138  -0.3914  -0.3532  108             -736            -566
H22   -0.2292  -0.2260  -0.3486  1079            -149            555
H23   -0.1556  0.0571   -0.0441  -52             93              -34

Bond to hydrogen, length, relaxed length, force on H away from its neighbour:
C7–H17 0.1084 0.1078 -112
C8–H18 0.1084 0.1079 -167
C9–H19 0.1104 0.1080 -762
C12–H20 0.1035 0.1075 1534
C13–H21 0.1049 0.1074 934
C14–H22 0.1115 0.1073 -1209
C16–H23 0.1078 0.1079 68

# CC/C=C/S(C)(=O)=O

Energy above the relaxed shape: 967.7 kJ/mol

atom  x (nm)   y (nm)   z (nm)   Fx (kJ/mol/nm)  Fy (kJ/mol/nm)  Fz (kJ/mol/nm)
C1    -0.0659  0.1882   -0.1874  -2373           -5535           6982
C2    -0.1311  0.0452   -0.1733  16207           1399            857
C3    -0.0679  -0.0352  -0.0612  -9313           -5868           -6888
C4    0.0004   -0.0016  0.0313   6160            6473            10149
S5    0.0210   -0.0903  0.1903   7442            -24467          -25728
C6    0.1963   -0.1417  0.1810   -2383           9703            829
O7    -0.0336  -0.2365  0.1670   409             4945            979
O8    -0.0068  -0.0189  0.2835   -7196           17662           23012
H9    -0.0957  0.2460   -0.1010  -1325           57              1271
H10   0.0251   0.2091   -0.1564  5203            -533            -40
H11   -0.0985  0.2526   -0.2441  -3036           5277            -7054
H12   -0.0808  0.0009   -0.2674  -386            -163            1059
H13   -0.2129  0.0392   -0.2048  -12506          -863            -2842
H14   -0.1187  -0.1485  -0.0432  1551            2603            -833
H15   0.0256   0.1155   0.0613   -260            -2780           -1181
H16   0.2456   -0.0160  0.1874   -803            -3287           327
H17   0.2308   -0.1921  0.2567   1559            -2849           3736
H18   0.2241   -0.1549  0.0885   1047            -1777           -4636

Bond to hydrogen, length, relaxed length, force on H away from its neighbour:
C1–H9 0.1081 0.1090 1411
C1–H10 0.0984 0.1089 4687
C1–H11 0.0918 0.1088 9138
C2–H12 0.1155 0.1093 -968
C2–H13 0.0879 0.1093 12721
C3–H14 0.1255 0.1085 -3098
C4–H15 0.1235 0.1082 -2976
C6–H16 0.1352 0.1087 -3334
C6–H17 0.0973 0.1089 4937
C6–H18 0.0975 0.1086 4938

# COC/C=C(\O)Cc1ccc([N+](=O)[O-])cc1

Energy above the relaxed shape: 234.7 kJ/mol

atom  x (nm)   y (nm)   z (nm)   Fx (kJ/mol/nm)  Fy (kJ/mol/nm)  Fz (kJ/mol/nm)
C1    -0.0150  0.1239   0.2900   -101            -361            4326
O2    -0.1482  0.1641   0.2772   -473            135             -1003
C3    -0.1592  0.2665   0.1764   -1906           2457            3632
C4    -0.1367  0.2241   0.0437   2179            256             -4375
C5    -0.1594  0.1005   -0.0056  -353            702             738
O6    -0.2108  -0.0012  0.0674   -194            287             634
C7    -0.1315  0.0569   -0.1414  702             -1401           -2720
C8    -0.0138  -0.0520  -0.1414  -428            6006            -771
C9    0.1158   -0.0025  -0.1536  3526            -13             168
C10   0.2342   -0.0963  -0.1467  -10965          708             -197
C11   0.1854   -0.2260  -0.1394  6981            328             -25
N12   0.3026   -0.3248  -0.1335  259             2008            106
O13   0.2747   -0.4398  -0.1188  75              -1624           54
O14   0.4170   -0.2763  -0.1388  -1040           -760            -41
C15   0.0650   -0.2734  -0.1303  -3993           -1981           192
C16   -0.0375  -0.1795  -0.1340  -3437           -5054           906
H17   0.0448   0.2103   0.3231   -26             -177            71
H18   -0.0167  0.0459   0.3791   314             1374            -1982
H19   0.0301   0.0879   0.2042   536             -1071           -1767
H20   -0.2667  0.3041   0.1892   1144            -502            -133
H21   -0.0984  0.3563   0.2127   -351            -1118           -784
H22   -0.0830  0.2965   -0.0320  -1227           -1340           1602
H23   -0.2199  0.0356   0.1574   -3              -411            3
H24   -0.2219  0.0057   -0.1900  1030            709             874
H25   -0.1036  0.1419   -0.2108  -197            -879            957
H26   0.1345   0.1100   -0.1664  -307            -1803           298
H27   0.3223   -0.0608  -0.1511  5968            1751            -307
H28   0.0427   -0.3818  -0.1193  429             1035            -169
H29   -0.1459  -0.2182  -0.1217  1856            736             -288

Bond to hydrogen, length, relaxed length, force on H away from its neighbour:
C1–H17 0.1102 0.1093 -132
C1–H18 0.1184 0.1085 -2401
C1–H19 0.1034 0.1093 2073
C3–H20 0.1146 0.1090 -1253
C3–H21 0.1144 0.1094 -1313
C4–H22 0.1177 0.1080 -2414
O6–H23 0.0977 0.0972 -152
C7–H24 0.1147 0.1092 -1499
C7–H25 0.1132 0.1088 -1295
C9–H26 0.1148 0.1081 -1851
C10–H27 0.0951 0.1078 6198
C15–H28 0.1112 0.1078 -1112
C16–H29 0.1158 0.1080 -2015